Heats of reaction (computed, isolated molecules, 298.15 K, ±2 kJ/mol):

{"reaction": "ON=CCC(F)F + chlorine (ClCl) → ON=CC(Cl)C(F)F + hydrogen chloride (Cl)", "heat_of_reaction_kj_per_mol": -104.6}
{"reaction": "ON=CCC(F)F + methane (C) → CC(F)F + CC=NO", "heat_of_reaction_kj_per_mol": 1.0}
{"reaction": "ON=CCC(F)F + methane (C) → CCC=NO + FCF", "heat_of_reaction_kj_per_mol": 34.5}
{"reaction": "ON=CCC(F)F + chlorine (ClCl) → ON=CCC(F)(F)Cl + hydrogen chloride (Cl)", "heat_of_reaction_kj_per_mol": -123.4}
{"reaction": "ON=CCC(F)F + hydrogen ([H][H]) → ONCCC(F)F", "heat_of_reaction_kj_per_mol": -64.3}